A relaxed molecule: calculated positions (Å); atoms in the order of the SMILES, hydrogens last

atom x y z
C1 0.49 -2.09 -1.73
N2 1.25 -1.07 -1.05
C3 0.63 -0.33 -0.07
C4 -0.64 -0.49 0.37
C5 -1.22 0.28 1.46
C6 -2.60 0.35 1.61
C7 -3.15 1.10 2.64
N8 -2.43 1.79 3.53
C9 -1.10 1.71 3.39
C10 -0.46 0.98 2.41
C11 2.35 -0.44 -1.74
C12 1.91 0.57 -2.78
F13 1.23 -0.06 -3.78
F14 3.01 1.14 -3.34
H15 -0.34 -1.68 -2.31
H16 0.10 -2.79 -1.00
H17 1.16 -2.63 -2.41
H18 1.26 0.43 0.37
H19 -1.30 -1.19 -0.13
H20 -3.25 -0.18 0.93
H21 -4.22 1.16 2.76
H22 -0.52 2.26 4.12
H23 0.62 0.95 2.40
H24 2.95 -1.21 -2.25
H25 2.99 0.07 -1.03
H26 1.27 1.35 -2.38

Bonds of each atom but hydrogen, with their lengths:
C1: N2 1.44, H15 1.09, H16 1.08, H17 1.10
N2: C1 1.44, C3 1.38, C11 1.44
C3: N2 1.38, C4 1.35, H18 1.08
C4: C3 1.35, C5 1.46, H19 1.08
C5: C4 1.46, C6 1.39, C10 1.40
C6: C5 1.39, C7 1.39, H20 1.08
C7: C6 1.39, N8 1.34, H21 1.08
N8: C7 1.34, C9 1.34
C9: N8 1.34, C10 1.38, H22 1.08
C10: C5 1.40, C9 1.38, H23 1.08
C11: N2 1.44, C12 1.52, H24 1.10, H25 1.08
C12: C11 1.52, F13 1.36, F14 1.36, H26 1.09
F13: C12 1.36
F14: C12 1.36

Double bond: C3=C4
Aromatic bonds: C5:C6, C5:C10, C6:C7, C7:N8, N8:C9, C9:C10

SMILES: CN(/C=C/c1ccncc1)CC(F)F